Conformers of COCN(O)c1cnc2c(Br)cnc(N)c2c1 (calculated, isolated molecules, atoms numbered as in the SMILES, hydrogens last, from a machine-learned potential, ±0.4 kJ/mol):

conformer: shape | energy above the lowest (kJ/mol)
1: C1-O2-C3-N4 -67°; O2-C3-N4-O5 85°; C3-N4-O5-H23 114°; C3-N4-C6-C7 -40°; N13-C14-N15-H26 14° | 0.0
2: C1-O2-C3-N4 -66°; O2-C3-N4-O5 82°; C3-N4-O5-H23 111°; C3-N4-C6-C7 162°; N13-C14-N15-H26 -145° | 0.6
3: C1-O2-C3-N4 -171°; O2-C3-N4-O5 61°; C3-N4-O5-H23 -52°; C3-N4-C6-C7 -53°; N13-C14-N15-H26 -147°; hydrogen bond O5-H···O2 2.20 Å | 1.5
4: C1-O2-C3-N4 69°; O2-C3-N4-O5 -155°; C3-N4-O5-H23 112°; C3-N4-C6-C7 156°; N13-C14-N15-H26 14° | 3.7
5: C1-O2-C3-N4 69°; O2-C3-N4-O5 -144°; C3-N4-O5-H23 115°; C3-N4-C6-C7 -42°; N13-C14-N15-H26 146° | 4.4